# Calculated heats of reaction (isolated molecules, 298.15 K, ±0.4 to 0.9 kcal/mol)

{"reaction": "O=C1CC(Cl)CN1[N+](=O)[O-] = O=C1CC=CN1[N+](=O)[O-] + Cl (hydrogen chloride)", "type": "loss of hydrogen chloride", "reaction_enthalpy_kcal_per_mol": 12.9}
{"reaction": "[N-]=[N+]=CO + O (water) = OCO + N#N (nitrogen)", "type": "exchange of diazo nitrogen for water", "reaction_enthalpy_kcal_per_mol": -71.1}
{"reaction": "CN(C)c1cocc1-c1ccccc1 + ClCl (chlorine) = CN(C)c1cocc1-c1ccc(Cl)cc1 + Cl (hydrogen chloride)", "type": "chlorination of the aromatic ring", "reaction_enthalpy_kcal_per_mol": -29.6}
{"reaction": "CC1CCC(=O)C(C#N)C1 + NO (hydroxylamine) = CC1CCC(=NO)C(C#N)C1 + O (water)", "type": "oxime formation", "reaction_enthalpy_kcal_per_mol": -12.0}
{"reaction": "C=CC(NC=CCF)C(C)=O + O (water) = CC(=O)C(CCO)NC=CCF", "type": "addition of water to the C=C bond", "reaction_enthalpy_kcal_per_mol": -6.6}
{"reaction": "COC(=O)N(B(O)O)S(=O)(=O)c1nnn[nH]1 + O (water) = COC(=O)O + O=S(=O)(NB(O)O)c1nnn[nH]1", "type": "hydrolysis of the C(=O)-N bond", "reaction_enthalpy_kcal_per_mol": -2.2}